Relaxed molecules, computed positions (bohr). Atoms in the order of the SMILES, hydrogens last

# CN(/C=C\CCl)CO

Bonds of each atom but hydrogen, with their lengths:
C1: N2 2.755, H9 2.065, H10 2.054, H11 2.055
N2: C1 2.755, C3 2.617, C7 2.736
C3: N2 2.617, C4 2.546, H12 2.047
C4: C3 2.546, C5 2.796, H13 2.041
C5: C4 2.796, Cl6 3.449, H14 2.049, H15 2.049
Cl6: C5 3.449
C7: N2 2.736, O8 2.664, H16 2.050, H17 2.057
O8: C7 2.664, H18 1.818

atom x y z
C1 0.689 2.252 3.707
N2 0.057 1.389 1.168
C3 2.075 0.378 -0.157
C4 2.179 -0.721 -2.451
C5 0.107 -1.049 -4.300
Cl6 -1.656 -3.977 -3.839
C7 -2.382 0.155 1.053
O8 -2.420 -2.247 2.205
H9 0.941 0.683 5.026
H10 2.412 3.369 3.644
H11 -0.826 3.456 4.398
H12 3.860 0.563 0.828
H13 4.015 -1.408 -3.020
H14 -1.291 0.447 -4.227
H15 0.836 -1.191 -6.210
H16 -3.023 0.025 -0.890
H17 -3.703 1.328 2.106
H18 -1.873 -3.451 0.958

# CC#Cc1ccc(OC(C)=O)s1

Bonds of each atom but hydrogen, with their lengths:
C1: C2 2.755, H13 2.057, H14 2.057, H15 2.057
C2: C1 2.755, C3 2.284
C3: C2 2.284, C4 2.674
C4: C3 2.674, C5 2.588, S12 3.272
C5: C4 2.588, C6 2.687, H16 2.038
C6: C5 2.687, C7 2.581, H17 2.028
C7: C6 2.581, O8 2.592, S12 3.255
O8: C7 2.592, C9 2.581
C9: O8 2.581, C10 2.829, O11 2.261
C10: C9 2.829, H18 2.048, H19 2.055, H20 2.055
O11: C9 2.261
S12: C4 3.272, C7 3.255

atom x y z
C1 3.435 7.107 6.338
C2 2.495 5.037 4.782
C3 1.716 3.308 3.509
C4 0.806 1.307 1.987
C5 0.206 -1.111 2.686
C6 -0.667 -2.647 0.661
C7 -0.702 -1.320 -1.552
O8 -1.375 -1.945 -3.976
C9 -2.241 -4.307 -4.554
C10 -2.823 -4.442 -7.319
O11 -2.477 -5.979 -3.050
S12 0.306 1.757 -1.215
H13 5.199 6.587 7.259
H14 2.068 7.607 7.792
H15 3.783 8.772 5.182
H16 0.386 -1.767 4.607
H17 -1.229 -4.588 0.833
H18 -3.510 -6.319 -7.765
H19 -4.243 -3.035 -7.797
H20 -1.131 -4.025 -8.409